Computed reaction enthalpies from bond strengths (isolated molecules, 298.15 K, bond dissociation enthalpies in kJ/mol, ±2 kJ/mol)

NC(C=O)C(=O)OCC=O + hydrogen fluoride (F) -> O=CF + NCC(=O)OCC=O; broken C-C in NC(C=O)C(=O)OCC=O 263.2, F-H in hydrogen fluoride (F) 570.3; formed C-F in O=CF 504.0, C-H in NCC(=O)OCC=O 336.3; ΔH 833.5 - 840.3 = -6.8 kJ/mol